Conformers, computed (isolated molecules, atoms numbered as in the SMILES, hydrogens last, from a machine-learned potential, ±0.1 kcal/mol)

**C=C[C@@](O)(C#N)C[C@H]1CO1**

| conformer | shape | energy above the lowest (kcal/mol) |
| --- | --- | --- |
| 1 | C1-C2-C3-O4 6°; C2-C3-O4-H14 -159°; C2-C3-C7-C8 -173°; C3-C7-C8-C9 -129°; hydrogen bond O4-H···O10 1.95 Å | 0.00 |
| 2 | C1-C2-C3-O4 -116°; C2-C3-O4-H14 51°; C2-C3-C7-C8 60°; C3-C7-C8-C9 -151° | 1.22 |
| 3 | C1-C2-C3-O4 133°; C2-C3-O4-H14 -163°; C2-C3-C7-C8 -175°; C3-C7-C8-C9 -131°; hydrogen bond O4-H···O10 1.96 Å | 1.55 |
| 4 | C1-C2-C3-O4 11°; C2-C3-O4-H14 59°; C2-C3-C7-C8 -178°; C3-C7-C8-C9 93° | 2.15 |
| 5 | C1-C2-C3-O4 8°; C2-C3-O4-H14 56°; C2-C3-C7-C8 57°; C3-C7-C8-C9 -157° | 2.56 |

19
C=C[C@@](O)(C#N)C[C@H]1CO1 conformer 1, 0.00 kcal/mol
C 0.485 0.230 -3.014
C 0.116 0.885 -1.919
C 0.492 0.451 -0.526
O 1.372 -0.640 -0.599
C 1.154 1.600 0.155
N 1.627 2.493 0.717
C -0.774 0.083 0.269
C -0.479 -0.195 1.715
C -0.950 -1.415 2.366
O 0.416 -1.302 1.952
H 0.174 0.575 -3.989
H 1.105 -0.651 -2.950
H -0.493 1.779 -1.974
H 1.332 -1.107 0.245
H -1.497 0.897 0.198
H -1.195 -0.798 -0.216
H -0.257 0.664 2.336
H -1.088 -1.429 3.438
H -1.540 -2.120 1.795

19
C=C[C@@](O)(C#N)C[C@H]1CO1 conformer 2, 1.22 kcal/mol
C 1.617 -1.390 1.668
C 0.688 -1.101 0.760
C -0.385 -0.055 0.925
O -1.670 -0.664 0.924
C -0.195 0.692 2.191
N -0.048 1.273 3.180
C -0.403 0.956 -0.228
C -0.656 0.312 -1.559
C -0.110 0.894 -2.782
O 0.480 -0.274 -2.207
H 2.341 -2.169 1.482
H 1.685 -0.854 2.606
H 0.640 -1.636 -0.180
H -1.659 -1.382 1.562
H -1.196 1.676 -0.022
H 0.550 1.485 -0.251
H -1.557 -0.284 -1.633
H -0.618 0.734 -3.723
H 0.496 1.789 -2.712

19
C=C[C@@](O)(C#N)C[C@H]1CO1 conformer 3, 1.55 kcal/mol
C 2.053 -1.458 1.321
C 1.079 -1.847 0.506
C -0.025 -0.973 -0.035
O -0.081 -1.243 -1.420
C -1.302 -1.393 0.610
N -2.297 -1.681 1.124
C 0.179 0.524 0.225
C -0.999 1.338 -0.231
C -0.831 2.527 -1.062
O -1.268 1.295 -1.647
H 2.139 -0.445 1.687
H 2.804 -2.162 1.647
H 1.024 -2.869 0.156
H -0.567 -0.525 -1.846
H 0.329 0.697 1.291
H 1.080 0.821 -0.310
H -1.897 1.257 0.370
H 0.168 2.834 -1.344
H -1.585 3.301 -1.042

19
C=C[C@@](O)(C#N)C[C@H]1CO1 conformer 4, 2.15 kcal/mol
C 2.260 -1.480 -1.394
C 1.645 -1.103 -0.278
C 0.219 -0.603 -0.240
O -0.467 -0.802 -1.458
C -0.491 -1.314 0.856
N -1.033 -1.876 1.708
C 0.193 0.904 0.031
C -1.201 1.455 0.124
C -1.877 1.571 1.413
O -1.310 2.721 0.775
H 3.287 -1.811 -1.371
H 1.758 -1.454 -2.351
H 2.158 -1.118 0.676
H -0.470 -1.743 -1.656
H 0.724 1.113 0.960
H 0.736 1.378 -0.787
H -1.809 1.360 -0.767
H -1.363 1.245 2.309
H -2.958 1.555 1.451

**C=C[C@@](O)(C#N)CF**

| conformer | shape | energy above the lowest (kcal/mol) |
| --- | --- | --- |
| 1 | C1-C2-C3-O4 -133°; C2-C3-O4-H12 -169°; C2-C3-C7-F8 171° | 0.00 |
| 2 | C1-C2-C3-O4 -122°; C2-C3-O4-H12 54°; C2-C3-C7-F8 -62° | 1.07 |
| 3 | C1-C2-C3-O4 -4°; C2-C3-O4-H12 -72°; C2-C3-C7-F8 66° | 1.69 |
| 4 | C1-C2-C3-O4 136°; C2-C3-O4-H12 -177°; C2-C3-C7-F8 174° | 2.04 |
| 5 | C1-C2-C3-O4 -126°; C2-C3-O4-H12 -175°; C2-C3-C7-F8 56° | 2.54 |

14
C=C[C@@](O)(C#N)CF conformer 1, 0.00 kcal/mol
C 2.090 -0.369 0.193
C 0.837 -0.764 0.394
C -0.376 0.118 0.283
O -1.169 -0.105 1.428
C 0.004 1.547 0.188
N 0.299 2.661 0.098
C -1.157 -0.270 -0.969
F -2.368 0.399 -0.957
H 2.906 -1.072 0.270
H 2.331 0.659 -0.041
H 0.599 -1.789 0.648
H -2.019 0.323 1.280
H -1.361 -1.339 -0.945
H -0.616 0.003 -1.871

14
C=C[C@@](O)(C#N)CF conformer 2, 1.07 kcal/mol
C -1.982 -0.240 0.463
C -0.776 0.259 0.715
C 0.497 -0.155 0.030
O 1.448 -0.632 0.967
C 0.239 -1.182 -1.003
N 0.035 -2.006 -1.788
C 1.200 1.044 -0.605
F 0.391 1.601 -1.565
H -2.138 -0.992 -0.299
H -2.845 0.104 1.013
H -0.628 1.017 1.475
H 1.034 -1.326 1.488
H 1.393 1.781 0.173
H 2.133 0.726 -1.064

14
C=C[C@@](O)(C#N)CF conformer 3, 1.69 kcal/mol
C -0.717 -1.858 -0.709
C -0.253 -0.624 -0.871
C 0.399 0.170 0.239
O 0.382 -0.493 1.479
C 1.813 0.413 -0.110
N 2.896 0.656 -0.435
C -0.262 1.543 0.378
F -1.559 1.336 0.807
H -1.186 -2.381 -1.529
H -0.628 -2.370 0.237
H -0.322 -0.119 -1.827
H -0.532 -0.475 1.784
H -0.287 2.070 -0.575
H 0.257 2.132 1.131

14
C=C[C@@](O)(C#N)CF conformer 4, 2.04 kcal/mol
C -0.314 1.504 1.339
C 0.574 0.595 0.950
C 0.380 -0.389 -0.173
O 1.580 -0.390 -0.917
C 0.148 -1.738 0.406
N -0.033 -2.788 0.855
C -0.788 -0.032 -1.081
F -0.791 -0.923 -2.139
H -1.282 1.616 0.872
H -0.089 2.170 2.157
H 1.534 0.503 1.442
H 1.460 -0.984 -1.666
H -1.744 -0.112 -0.567
H -0.636 0.969 -1.478

**C=C[C@@](O)(C#N)CNC(C)=O**

| conformer | shape | energy above the lowest (kcal/mol) |
| --- | --- | --- |
| 1 | C1-C2-C3-O4 11°; C2-C3-O4-H15 -152°; C2-C3-C7-N8 -160°; C3-C7-N8-C9 -69°; C7-N8-C9-C10 179°; hydrogen bond O4-H···O11 1.78 Å | 0.00 |
| 2 | C1-C2-C3-O4 -125°; C2-C3-O4-H15 -144°; C2-C3-C7-N8 -167°; C3-C7-N8-C9 -75°; C7-N8-C9-C10 -177°; hydrogen bond O4-H···O11 1.80 Å | 0.56 |
| 3 | C1-C2-C3-O4 10°; C2-C3-O4-H15 -138°; C2-C3-C7-N8 66°; C3-C7-N8-C9 83°; C7-N8-C9-C10 179°; hydrogen bond O4-H···O11 1.89 Å | 1.26 |
| 4 | C1-C2-C3-O4 -128°; C2-C3-O4-H15 -136°; C2-C3-C7-N8 62°; C3-C7-N8-C9 85°; C7-N8-C9-C10 175°; hydrogen bond O4-H···O11 1.90 Å | 1.93 |
| 5 | C1-C2-C3-O4 -118°; C2-C3-O4-H15 48°; C2-C3-C7-N8 -64°; C3-C7-N8-C9 96°; C7-N8-C9-C10 -179° | 2.19 |

**C=C[C@@](O)(C#N)C[N+](=O)[O-]**

| conformer | shape | energy above the lowest (kcal/mol) |
| --- | --- | --- |
| 1 | C1-C2-C3-O4 7°; C2-C3-O4-H14 -173°; C2-C3-C7-N8 -173°; C3-C7-N8-O9 -34°; hydrogen bond O4-H···O9 1.99 Å | 0.00 |
| 2 | C1-C2-C3-O4 -130°; C2-C3-O4-H14 -172°; C2-C3-C7-N8 -178°; C3-C7-N8-O9 152°; hydrogen bond O4-H···O10 1.98 Å | 0.06 |
| 3 | C1-C2-C3-O4 141°; C2-C3-O4-H14 -74°; C2-C3-C7-N8 58°; C3-C7-N8-O9 42°; hydrogen bond O4-H···O9 1.99 Å | 1.76 |
| 4 | C1-C2-C3-O4 134°; C2-C3-O4-H14 -178°; C2-C3-C7-N8 -177°; C3-C7-N8-O9 154°; hydrogen bond O4-H···O10 1.99 Å | 1.83 |
| 5 | C1-C2-C3-O4 -120°; C2-C3-O4-H14 47°; C2-C3-C7-N8 66°; C3-C7-N8-O9 109° | 2.33 |

16
C=C[C@@](O)(C#N)C[N+](=O)[O-] conformer 1, 0.00 kcal/mol
C -0.105 1.519 2.054
C 0.546 0.629 1.314
C 0.172 0.324 -0.117
O -0.818 1.215 -0.538
C 1.394 0.442 -0.955
N 2.355 0.498 -1.596
C -0.312 -1.131 -0.155
N -0.565 -1.627 -1.545
O -0.989 -0.822 -2.368
O -0.363 -2.805 -1.759
H 0.193 1.701 3.075
H -0.931 2.083 1.648
H 1.388 0.071 1.704
H -1.109 0.912 -1.408
H 0.408 -1.817 0.279
H -1.264 -1.193 0.367

16
C=C[C@@](O)(C#N)C[N+](=O)[O-] conformer 2, 0.06 kcal/mol
C -0.131 2.405 0.716
C 0.444 1.508 -0.078
C 0.446 0.017 0.150
O 1.775 -0.413 0.014
C -0.093 -0.312 1.491
N -0.545 -0.567 2.524
C -0.471 -0.605 -0.913
N -0.605 -2.092 -0.788
O -1.639 -2.584 -1.190
O 0.339 -2.718 -0.318
H -0.090 3.455 0.472
H -0.641 2.119 1.626
H 0.973 1.801 -0.976
H 1.760 -1.379 0.029
H -1.479 -0.208 -0.861
H -0.043 -0.429 -1.898

16
C=C[C@@](O)(C#N)C[N+](=O)[O-] conformer 3, 1.76 kcal/mol
C 0.295 -1.875 -0.565
C -0.664 -1.205 0.068
C -0.542 0.191 0.642
O -1.721 0.930 0.423
C -0.393 0.085 2.110
N -0.224 -0.006 3.249
C 0.701 0.951 0.159
N 0.735 1.070 -1.332
O -0.314 1.344 -1.904
O 1.808 0.910 -1.880
H 0.106 -2.870 -0.938
H 1.285 -1.474 -0.733
H -1.641 -1.642 0.226
H -1.723 1.153 -0.517
H 0.666 1.968 0.542
H 1.626 0.468 0.451

16
C=C[C@@](O)(C#N)C[N+](=O)[O-] conformer 4, 1.83 kcal/mol
C -1.432 -1.618 -0.961
C -1.461 -0.319 -0.684
C -0.359 0.487 -0.037
O -0.243 1.659 -0.805
C -0.778 0.812 1.353
N -1.095 1.043 2.441
C 0.947 -0.301 0.011
N 2.048 0.430 0.719
O 2.910 -0.254 1.232
O 2.032 1.656 0.709
H -2.281 -2.089 -1.433
H -0.588 -2.254 -0.736
H -2.327 0.283 -0.924
H 0.479 2.173 -0.421
H 0.846 -1.242 0.539
H 1.304 -0.467 -1.003

**C=C[C@@](O)(C#N)Cc1ccc(C(F)(F)F)cc1**

| conformer | shape | energy above the lowest (kcal/mol) |
| --- | --- | --- |
| 1 | C1-C2-C3-O4 -122°; C2-C3-O4-H21 55°; C2-C3-C7-C8 -61°; C3-C7-C8-C9 -85°; C10-C11-C12-F13 47° | 0.00 |
| 2 | C1-C2-C3-O4 4°; C2-C3-O4-H21 -176°; C2-C3-C7-C8 178°; C3-C7-C8-C9 88°; C10-C11-C12-F13 150° | 0.24 |
| 3 | C1-C2-C3-O4 13°; C2-C3-O4-H21 59°; C2-C3-C7-C8 -56°; C3-C7-C8-C9 -85°; C10-C11-C12-F13 -149° | 0.75 |
| 4 | C1-C2-C3-O4 12°; C2-C3-O4-H21 62°; C2-C3-C7-C8 -174°; C3-C7-C8-C9 95°; C10-C11-C12-F13 -27° | 1.00 |
| 5 | C1-C2-C3-O4 16°; C2-C3-O4-H21 54°; C2-C3-C7-C8 60°; C3-C7-C8-C9 80°; C10-C11-C12-F13 28° | 1.07 |

**C=C[C@@](O)(C#N)Cc1ccc(F)cc1**

| conformer | shape | energy above the lowest (kcal/mol) |
| --- | --- | --- |
| 1 | C1-C2-C3-O4 5°; C2-C3-O4-H18 -174°; C2-C3-C7-C8 177°; C3-C7-C8-C9 87° | 0.00 |
| 2 | C1-C2-C3-O4 -122°; C2-C3-O4-H18 55°; C2-C3-C7-C8 -62°; C3-C7-C8-C9 94° | 0.06 |
| 3 | C1-C2-C3-O4 -121°; C2-C3-O4-H18 51°; C2-C3-C7-C8 52°; C3-C7-C8-C9 -101° | 0.33 |
| 4 | C1-C2-C3-O4 12°; C2-C3-O4-H18 59°; C2-C3-C7-C8 -55°; C3-C7-C8-C9 94° | 0.75 |
| 5 | C1-C2-C3-O4 11°; C2-C3-O4-H18 62°; C2-C3-C7-C8 -174°; C3-C7-C8-C9 96° | 1.16 |